**Reaction energies, computed (isolated molecules, 298.15 K, from a machine-learned potential, ±3 kJ/mol)**

{"reaction": "Cc1cccc(C(=O)OCCN)c1 + chlorine, ClCl -> Cc1cccc(C(=O)OCCN)c1Cl + hydrogen chloride, Cl", "type": "chlorination of the aromatic ring", "reaction_enthalpy_kj_per_mol": -106.2, "gibbs_energy_of_reaction_kj_per_mol": -100.4}
{"reaction": "Cc1cccc(C(=O)OCCN)c1 + nitric acid, O[N+](=O)[O-] -> Cc1cc(C(=O)OCCN)cc([N+](=O)[O-])c1 + water, O", "type": "nitration of the aromatic ring with nitric acid", "reaction_enthalpy_kj_per_mol": -126.5, "gibbs_energy_of_reaction_kj_per_mol": -120.1}
{"reaction": "Cc1cccc(C(=O)OCCN)c1 + nitric acid, O[N+](=O)[O-] -> Cc1cc(C(=O)OCCN)ccc1[N+](=O)[O-] + water, O", "type": "nitration of the aromatic ring with nitric acid", "reaction_enthalpy_kj_per_mol": -115.4, "gibbs_energy_of_reaction_kj_per_mol": -106.2}
{"reaction": "Cc1cccc(C(=O)OCCN)c1 + chlorine, ClCl -> Cc1cc(Cl)cc(C(=O)OCCN)c1 + hydrogen chloride, Cl", "type": "chlorination of the aromatic ring", "reaction_enthalpy_kj_per_mol": -122.3, "gibbs_energy_of_reaction_kj_per_mol": -119.8}
{"reaction": "Cc1cccc(C(=O)OCCN)c1 + water, O -> Cc1cccc(C(=O)O)c1 + ethanolamine, NCCO", "type": "hydrolysis of the C(=O)-O bond", "reaction_enthalpy_kj_per_mol": 11.5, "gibbs_energy_of_reaction_kj_per_mol": 6.4}
{"reaction": "Cc1cccc(C(=O)OCCN)c1 + chlorine, ClCl -> Cc1cccc(C(=O)OC(Cl)CN)c1 + hydrogen chloride, Cl", "type": "chlorination of a saturated carbon", "reaction_enthalpy_kj_per_mol": -130.6, "gibbs_energy_of_reaction_kj_per_mol": -126.1}
{"reaction": "Cc1cccc(C(=O)OCCN)c1 + methane, C -> Cc1cccc(C)c1 + NCCOC=O", "type": "exchange of groups with methane", "reaction_enthalpy_kj_per_mol": 42.8, "gibbs_energy_of_reaction_kj_per_mol": 29.9}
{"reaction": "Cc1cccc(C(=O)OCCN)c1 + methane, C -> ethylamine, CCN + COC(=O)c1cccc(C)c1", "type": "exchange of groups with methane", "reaction_enthalpy_kj_per_mol": 23.9, "gibbs_energy_of_reaction_kj_per_mol": 14.5}